Geometry (computed, gas phase, Å, at the energy minimum)

29
C12H12ClNO3
O 0.3817 -3.5787 -0.9452
C -0.8443 3.2630 0.5399
C 0.2155 1.2324 -0.2512
C 0.2132 1.7551 -1.5445
C -1.2692 -1.7194 0.6880
N 1.8934 -1.8512 -1.0827
C 2.0085 -0.5203 -0.7118
H 2.6618 -2.3763 -1.4675
C -0.6638 -2.0022 2.0547
H 0.3431 -3.5770 1.5042
H -1.7615 -2.6169 0.3093
H 0.6397 1.1853 -2.3599
H -0.3046 3.4225 -2.8032
H -0.3835 -1.0750 2.5536
C -0.2487 -1.2852 -0.3539
O 2.9689 0.1735 -0.9169
H -0.3066 1.6153 1.7939
C -0.3126 2.0011 0.7825
O 0.5318 -2.7609 1.9763
H -1.4042 -2.4962 2.6884
Cl -1.4972 5.3259 -1.0724
C -0.3104 3.0141 -1.8038
C 0.7224 -0.1529 0.0225
C 0.6643 -2.4134 -0.8037
C -0.8395 3.7571 -0.7557
H 0.9797 -0.2432 1.0808
H -0.7873 -0.9833 -1.2581
H -2.0373 -0.9509 0.7935
H -1.2533 3.8578 1.3428

Structure: O=C1NC(=O)[C@@H](c2ccc(Cl)cc2)[C@@H]1CCO